# Reaction enthalpies from bond strengths (calculated, gas phase, 298.15 K, bond dissociation enthalpies in kJ/mol, machine-learned potential, ±2 kJ/mol)

NC(C1CCCCCCN1)S(N)(=O)=O + chlorine, ClCl → ClC1CCCCCCN1 + NC(Cl)S(N)(=O)=O: ΔH -82.5 kJ/mol
  broken: C-C in NC(C1CCCCCCN1)S(N)(=O)=O 309.2, Cl-Cl in chlorine, ClCl 242.0
  formed: C-Cl in ClC1CCCCCCN1 326.2, C-Cl in NC(Cl)S(N)(=O)=O 307.5

FCCCBr + methane, C → CC(F)CCBr + hydrogen, [H][H]: ΔH 32.1 kJ/mol
  broken: C-H in FCCCBr 419.4, C-H in methane, C 438.0
  formed: C-C in CC(F)CCBr 389.9, H-H in hydrogen, [H][H] 435.4